Calculated isomers (gas phase, 298.15 K, ±1 kJ/mol)

C4H9O2P:

isomer,ΔH relative to the lowest isomer listed (kJ/mol)
CP(C)[C@H]1O[C@@H]1O,3
CP(C)[C@H]1O[C@H]1O,0

C5H6BrN:

isomer,ΔH relative to the lowest isomer listed (kJ/mol)
N#CCC/C=C\Br,0
N#CCC/C=C/Br,4

C16H19N5OSi:

isomer,ΔH relative to the lowest isomer listed (kJ/mol)
C#Cc1ccc(C/C(=N/O)c2cnnnc2)cc1[Si](C)(C)CN,10
C#Cc1ccc(C/C(=N\O)c2cnnnc2)cc1[Si](C)(C)CN,0

C14H24F3NO:

isomer,ΔH relative to the lowest isomer listed (kJ/mol)
CC(C)(C)[C@H]1CC[C@@H]2CC[C@H](OC(F)(F)F)N[C@H]2C1,0
CC(C)(C)[C@H]1CC[C@H]2CC[C@@H](OC(F)(F)F)N[C@H]2C1,48
CC(C)(C)[C@H]1CC[C@H]2CC[C@H](OC(F)(F)F)N[C@@H]2C1,39
CC(C)(C)[C@H]1CC[C@H]2CC[C@H](OC(F)(F)F)N[C@H]2C1,28